**Computed conformers (isolated molecules, atoms numbered as in the SMILES, hydrogens last, ±0.4 kJ/mol)**

**C=CC[C@H](N)CBr**

| conformer | shape | energy above the lowest (kJ/mol) |
| --- | --- | --- |
| 1 | C1-C2-C3-C4 114°; C2-C3-C4-N5 -65°; C3-C4-N5-H14 175°; C3-C4-C6-Br7 -176° | 0.0 |
| 2 | C1-C2-C3-C4 113°; C2-C3-C4-N5 -68°; C3-C4-N5-H14 164°; C3-C4-C6-Br7 -70° | 2.6 |
| 3 | C1-C2-C3-C4 -120°; C2-C3-C4-N5 -173°; C3-C4-N5-H14 -179°; C3-C4-C6-Br7 -174° | 2.6 |
| 4 | C1-C2-C3-C4 -115°; C2-C3-C4-N5 -173°; C3-C4-N5-H14 -66°; C3-C4-C6-Br7 64° | 2.7 |
| 5 | C1-C2-C3-C4 -116°; C2-C3-C4-N5 -175°; C3-C4-N5-H14 -64°; C3-C4-C6-Br7 64° | 2.8 |

**C=CC[C@H](N)CC(=O)O**

| conformer | shape | energy above the lowest (kJ/mol) |
| --- | --- | --- |
| 1 | C1-C2-C3-C4 114°; C2-C3-C4-N5 -64°; C3-C4-N5-H16 44°; C3-C4-C6-C7 57°; C4-C6-C7-O8 -140°; hydrogen bond O9-H···N5 1.79 Å | 0.0 |
| 2 | C1-C2-C3-C4 -119°; C2-C3-C4-N5 -174°; C3-C4-N5-H16 55°; C3-C4-C6-C7 -176°; C4-C6-C7-O8 0° | 4.2 |
| 3 | C1-C2-C3-C4 -111°; C2-C3-C4-N5 -176°; C3-C4-N5-H16 165°; C3-C4-C6-C7 56°; C4-C6-C7-O8 -139°; hydrogen bond O9-H···N5 1.81 Å | 4.7 |
| 4 | C1-C2-C3-C4 -12°; C2-C3-C4-N5 -70°; C3-C4-N5-H16 51°; C3-C4-C6-C7 -177°; C4-C6-C7-O8 2° | 7.1 |
| 5 | C1-C2-C3-C4 -17°; C2-C3-C4-N5 -64°; C3-C4-N5-H16 63°; C3-C4-C6-C7 -171°; C4-C6-C7-O8 144°; hydrogen bond O9-H···N5 1.78 Å | 8.3 |

**C=CC[C@H](N)C[C@H]1CO1**

| conformer | shape | energy above the lowest (kJ/mol) |
| --- | --- | --- |
| 1 | C1-C2-C3-C4 112°; C2-C3-C4-N5 -64°; C3-C4-N5-H16 -175°; C3-C4-C6-C7 -167°; C4-C6-C7-C8 -142°; hydrogen bond N5-H···O9 2.27 Å | 0.0 |
| 2 | C1-C2-C3-C4 123°; C2-C3-C4-N5 65°; C3-C4-N5-H16 -169°; C3-C4-C6-C7 -165°; C4-C6-C7-C8 -142°; hydrogen bond N5-H···O9 2.22 Å | 2.6 |
| 3 | C1-C2-C3-C4 113°; C2-C3-C4-N5 -66°; C3-C4-N5-H16 49°; C3-C4-C6-C7 179°; C4-C6-C7-C8 87° | 4.2 |
| 4 | C1-C2-C3-C4 -123°; C2-C3-C4-N5 -63°; C3-C4-N5-H16 -179°; C3-C4-C6-C7 -174°; C4-C6-C7-C8 -148° | 5.3 |
| 5 | C1-C2-C3-C4 127°; C2-C3-C4-N5 65°; C3-C4-N5-H16 -178°; C3-C4-C6-C7 -61°; C4-C6-C7-C8 -139° | 5.5 |

**C=CC[C@H](N)C[C@@H]1CO1**

| conformer | shape | energy above the lowest (kJ/mol) |
| --- | --- | --- |
| 1 | C1-C2-C3-C4 115°; C2-C3-C4-N5 -64°; C3-C4-N5-H16 164°; C3-C4-C6-C7 178°; C4-C6-C7-C8 138° | 0.0 |
| 2 | C1-C2-C3-C4 114°; C2-C3-C4-N5 -66°; C3-C4-N5-H16 171°; C3-C4-C6-C7 -66°; C4-C6-C7-C8 153° | 1.9 |
| 3 | C1-C2-C3-C4 -106°; C2-C3-C4-N5 65°; C3-C4-N5-H16 -50°; C3-C4-C6-C7 -165°; C4-C6-C7-C8 146° | 3.3 |
| 4 | C1-C2-C3-C4 114°; C2-C3-C4-N5 -66°; C3-C4-N5-H16 53°; C3-C4-C6-C7 58°; C4-C6-C7-C8 -100° | 3.7 |
| 5 | C1-C2-C3-C4 -121°; C2-C3-C4-N5 -175°; C3-C4-N5-H16 169°; C3-C4-C6-C7 179°; C4-C6-C7-C8 138° | 4.1 |

**C=CC[C@H](N)CCC**

| conformer | shape | energy above the lowest (kJ/mol) |
| --- | --- | --- |
| 1 | C1-C2-C3-C4 115°; C2-C3-C4-N5 -65°; C3-C4-N5-H15 169°; C3-C4-C6-C7 -178°; C4-C6-C7-C8 176° | 0.0 |
| 2 | C1-C2-C3-C4 -109°; C2-C3-C4-N5 -60°; C3-C4-N5-H15 -180°; C3-C4-C6-C7 -176°; C4-C6-C7-C8 174° | 4.5 |
| 3 | C1-C2-C3-C4 114°; C2-C3-C4-N5 -64°; C3-C4-N5-H15 56°; C3-C4-C6-C7 -61°; C4-C6-C7-C8 -58° | 4.6 |
| 4 | C1-C2-C3-C4 -121°; C2-C3-C4-N5 -170°; C3-C4-N5-H15 57°; C3-C4-C6-C7 -170°; C4-C6-C7-C8 -179° | 5.7 |
| 5 | C1-C2-C3-C4 -110°; C2-C3-C4-N5 -58°; C3-C4-N5-H15 68°; C3-C4-C6-C7 -64°; C4-C6-C7-C8 -174° | 5.7 |